# Electron affinities of radicals, computed (gas phase, 298.15 K, ±0.02 eV)

radical,anion,electron affinity (eV)
CSC1=C[N]C(C(=O)O)=N1,CSc1c[n-]c(C(=O)O)n1,3.308
CSc1c[nH]c(C([O])=O)n1,CSc1c[nH]c(C(=O)[O-])n1,4.040
C=CC([O])CN,C=CC([O-])CN,2.269
[C]#CCC1=NCCO1,[C-]#CCC1=NCCO1,3.039
[NH]Cc1ccnc(CC(=O)O)n1,[NH-]Cc1ccnc(CC(=O)O)n1,1.765
NCc1ccnc([CH]C(=O)O)n1,NCc1ccnc([CH-]C(=O)O)n1,2.793
NCc1ccnc(CC([O])=O)n1,NCc1ccnc(CC(=O)[O-])n1,3.632
[C]#CCC(CC=O)C[Si](C)(C)C,[C-]#CCC(CC=O)C[Si](C)(C)C,3.188
C#CCC([CH]C=O)C[Si](C)(C)C,C#CCC([CH-]C=O)C[Si](C)(C)C,2.158